Calculated geometry and vibrations (gas phase, Å, at the energy minimum)

C=C[C@@H]1CN1C=C, C6H9N

Vibrational wavenumbers, cm⁻¹: 93, 108, 198, 259, 336, 344, 440, 560, 668, 718, 806, 850, 874, 925, 932, 980, 996, 1009, 1016, 1086, 1129, 1155, 1188, 1224, 1280, 1311, 1330, 1388, 1447, 1479, 1507, 1677, 1695, 3120, 3132, 3148, 3161, 3169, 3177, 3216, 3243, 3259
Zero-point energy: 357 kJ/mol
Entropy at 298.15 K (vibrations below 60 cm^-1 counted as 60): 350.3 J/(mol K)
Rotational constants (GHz): 8.514, 1.400, 1.297

16
C=C[C@@H]1CN1C=C
H -1.0587 0.0024 -2.1290
H 0.9826 -2.0111 1.0548
H -2.8269 1.6665 -1.9372
H -2.7641 1.5518 -0.0892
H 3.2302 -0.3506 -0.2197
C -0.5560 0.3636 1.1343
H -0.7228 -0.1848 2.0503
H -0.8100 1.4159 1.1558
N -0.8291 -0.3641 -0.0881
C 0.5646 -0.0411 0.2335
C -2.3842 1.2395 -1.0515
H 1.0095 0.7640 -0.3421
H 3.3767 -2.0252 0.5469
C -1.4187 0.3257 -1.1603
C 2.7549 -1.1838 0.2810
C 1.4521 -1.1686 0.5607

C=C[C@@H]1C[N@]1CC#N, C6H8N2

Vibrational wavenumbers, cm⁻¹: 76, 89, 153, 222, 268, 347, 375, 412, 486, 597, 683, 763, 837, 889, 926, 943, 980, 1008, 1026, 1081, 1107, 1133, 1174, 1231, 1290, 1322, 1329, 1361, 1374, 1475, 1480, 1517, 1687, 2285, 3067, 3112, 3117, 3147, 3151, 3178, 3216, 3244
Zero-point energy: 342 kJ/mol
Entropy at 298.15 K (vibrations below 60 cm^-1 counted as 60): 369.3 J/(mol K)
Rotational constants (GHz): 2.998, 1.660, 1.324

16
C=C[C@@H]1C[N@]1CC#N
C 1.3064 -0.6048 1.6247
C -2.5220 0.0425 -0.2055
N 1.3554 -1.6814 2.0444
H 1.2478 -1.3386 -0.6987
H -3.2746 -0.4257 0.4111
C 1.2604 0.7434 1.0338
H -0.5843 0.9291 -1.7663
H -0.9433 -1.1027 0.5572
C 1.0987 -0.3960 -1.2125
H -2.8462 0.8126 -0.8932
C -0.2013 0.2887 -0.9817
H 2.2127 1.2234 1.2554
H 1.6029 -0.2955 -2.1625
N 1.0511 0.8166 -0.4069
H 0.4774 1.3122 1.5344
C -1.2413 -0.3238 -0.1336

C=C[C@@H]1C[N@@]1CCl, C5H8ClN

Vibrational wavenumbers, cm⁻¹: 90, 101, 192, 229, 275, 396, 445, 491, 657, 681, 802, 841, 909, 936, 980, 996, 1016, 1093, 1104, 1133, 1184, 1227, 1273, 1290, 1312, 1325, 1395, 1478, 1492, 1507, 1695, 3107, 3127, 3148, 3152, 3169, 3179, 3225, 3243
Zero-point energy: 322 kJ/mol
Entropy at 298.15 K (vibrations below 60 cm^-1 counted as 60): 359.6 J/(mol K)
Rotational constants (GHz): 4.648, 1.132, 1.043

15
C=C[C@@H]1C[N@@]1CCl
C 0.6109 1.1510 0.7010
H -2.2518 -1.7703 0.7506
C 1.9342 -0.1328 -0.9732
N 0.7496 0.5627 -0.6169
C -1.6279 0.0793 -0.0409
H 2.6896 0.5732 -1.2998
H 1.4078 0.9798 1.4122
C -2.5326 -0.8560 0.2450
H 0.1476 2.1270 0.7182
Cl 2.7467 -1.0999 0.3497
C -0.2025 -0.0400 0.3106
H -1.9165 0.9878 -0.5561
H 1.7145 -0.8570 -1.7495
H -3.5721 -0.7306 -0.0182
H 0.1025 -0.9744 0.7673

C=C[C@@H]1C[N@@]1CO, C5H9NO

Vibrational wavenumbers, cm⁻¹: 72, 133, 171, 226, 314, 359, 420, 448, 535, 667, 837, 844, 925, 931, 983, 1015, 1037, 1067, 1104, 1114, 1127, 1183, 1224, 1268, 1284, 1313, 1381, 1383, 1437, 1480, 1512, 1534, 1696, 2996, 3048, 3114, 3133, 3148, 3168, 3213, 3243, 3827
Zero-point energy: 358 kJ/mol
Entropy at 298.15 K (vibrations below 60 cm^-1 counted as 60): 356.9 J/(mol K)
Rotational constants (GHz): 4.746, 1.668, 1.340

16
C=C[C@@H]1C[N@@]1CO
C -0.4180 0.0060 -0.3317
H -0.5071 2.2263 -0.5265
H 0.1269 -1.4840 -3.4020
H -1.4974 1.5257 0.8458
N 0.4981 0.6819 0.5936
H -0.9272 -2.0773 -2.0054
H 0.7650 0.4828 -2.0943
H 0.6843 1.0534 2.6102
O 1.2463 -0.8903 2.1611
H -0.5990 -0.1199 2.2231
H 2.1124 -0.6529 1.8202
C -0.2565 -1.3284 -2.4050
C 0.0847 -0.2573 -1.6897
C -0.6896 1.3927 0.1360
H -1.0340 -0.7748 0.1022
C 0.4110 0.2162 1.9624

C=C[C@@H]1C[N@@]1COC, C6H11NO

Vibrational wavenumbers, cm⁻¹: 47, 98, 128, 150, 200, 241, 319, 396, 447, 454, 556, 670, 837, 845, 930, 938, 969, 982, 1016, 1048, 1090, 1104, 1121, 1165, 1186, 1211, 1222, 1251, 1271, 1312, 1330, 1382, 1420, 1477, 1480, 1496, 1509, 1517, 1523, 1696, 2979, 3011, 3029, 3093, 3110, 3130, 3148, 3150, 3166, 3208, 3243
Zero-point energy: 432 kJ/mol
Entropy at 298.15 K (vibrations below 60 cm^-1 counted as 60): 387.7 J/(mol K)
Rotational constants (GHz): 3.324, 1.253, 1.023

19
C=C[C@@H]1C[N@@]1COC
H 3.5364 0.1924 0.5867
H 2.7304 1.6592 1.1881
H -1.0915 -2.7493 -1.6330
C -1.0226 -0.4259 -0.2099
H -0.1186 -0.1921 2.1742
H -0.9615 -1.3216 0.3997
H 0.5614 1.4554 2.0202
H -2.1158 0.6101 1.4010
H -2.2240 1.4533 -0.2214
C 0.4430 0.4864 1.5210
C 2.5920 0.7253 0.6350
H -1.1181 -1.9631 -3.3050
C -1.0882 -1.8483 -2.2320
H -1.0387 0.2525 -2.2759
N -0.2541 0.7276 0.2697
C -1.7042 0.7444 0.4071
O 1.6788 -0.1207 1.3112
H 2.2449 0.9572 -0.3711
C -1.0496 -0.6430 -1.6656